Geometry (calculated, gas phase, Å, at the energy minimum):

OCC/C=C\C=N/S, C5H9NOS:

17
OCC/C=C\C=N/S C5H9NOS
H 1.09 -1.80 -3.27
C -0.92 0.84 1.49
H -0.59 -0.65 -2.20
C 0.77 -0.41 0.16
H 0.42 0.45 -3.15
H 0.17 1.36 -0.92
O 1.36 -1.29 -2.51
C 0.81 0.49 -1.04
S -1.63 -0.14 3.77
H 0.09 -1.01 2.03
H -1.01 1.61 0.74
C 0.01 -0.26 1.26
H -2.55 0.48 4.51
C 0.42 -0.25 -2.31
H 1.41 -1.28 0.10
N -1.68 1.01 2.52
H 1.83 0.85 -1.17

Rotational constants (GHz): 6.217, 0.548, 0.525

CC[P@@](C)C[C@@](CNN)(OC)c1snc(OC(=O)O)c1Cl, C11H19ClN3O4PS:

40
CC[P@@](C)C[C@@](CNN)(OC)c1snc(OC(=O)O)c1Cl C11H19ClN3O4PS
C -1.32 -0.58 -1.10
H -2.78 0.04 1.03
H 1.52 0.83 -1.06
N -1.80 -2.46 2.94
H -1.50 -0.46 3.00
O 1.21 3.26 2.11
H -1.85 0.38 -1.11
O 1.67 3.74 -0.06
C -0.98 -0.91 0.37
C 0.94 1.04 -1.96
Cl -1.44 2.46 0.72
H -2.95 -1.70 0.80
O 1.59 5.31 1.56
N -2.17 -1.12 2.62
H 1.30 1.73 -3.99
H 1.81 5.88 0.81
C 1.05 1.94 1.77
H 1.60 -1.73 -1.20
C -0.13 1.44 1.16
H 0.25 1.85 -1.71
C 1.15 -1.76 -2.19
H 0.69 -2.73 -2.36
C 1.51 4.07 1.08
H -1.16 -3.22 -1.03
H -1.78 -3.55 0.61
O -0.26 -2.14 0.50
H -2.12 -2.64 3.88
H -2.05 -1.31 -1.44
H 2.42 2.37 -2.78
P -0.07 -0.41 -2.47
N 1.99 1.08 2.05
C 1.86 1.49 -3.09
H 2.58 0.71 -3.34
C -0.90 -3.31 0.02
C -0.03 0.09 0.97
H 1.93 -1.63 -2.94
H -0.17 -4.11 0.13
C -2.29 -0.92 1.19
S 1.48 -0.42 1.59
H -0.80 -2.59 2.91

Rotational constants (GHz): 0.331, 0.210, 0.165

CC[P@@](C)C[C@](CNN)(OC)c1snc(OC(=O)O)c1Cl, C11H19ClN3O4PS:

40
CC[P@@](C)C[C@](CNN)(OC)c1snc(OC(=O)O)c1Cl C11H19ClN3O4PS
H -1.93 -3.91 0.49
H -0.80 -1.43 -2.41
H 1.45 0.40 -2.30
H -0.39 -3.90 2.43
H -0.22 0.91 -2.17
H -0.73 -0.26 1.31
C -3.35 -1.29 0.84
C 1.75 3.14 1.07
N 2.49 2.43 1.87
H 0.33 -1.75 -4.54
H -4.05 -2.13 0.83
H 2.96 -2.30 -0.19
H 0.15 6.78 2.15
S 2.26 0.84 1.51
H -0.67 -0.46 -4.41
H -1.44 0.66 -0.00
C 0.97 2.44 0.11
H 3.11 -0.62 -0.74
N 0.20 -0.86 -4.07
C 0.47 0.08 -1.95
C -0.75 -2.95 2.04
Cl -0.08 3.27 -0.96
C -0.87 -0.25 0.23
H 2.25 -1.82 -1.76
N 0.13 -1.14 -2.67
H 0.06 -2.23 2.12
H -3.88 -0.41 0.47
C 0.74 5.08 1.75
H -0.33 -3.41 -0.03
O 0.91 6.40 1.71
O -0.18 4.50 2.24
C -1.18 -3.12 0.58
C 2.46 -1.50 -0.74
C 0.51 -0.11 -0.43
O 1.80 4.51 1.14
O 1.24 -1.26 -0.03
P -1.95 -1.67 -0.27
C 1.16 1.09 0.23
H -3.04 -1.10 1.87
H -1.58 -2.62 2.67

Rotational constants (GHz): 0.366, 0.146, 0.142

C#CCC[C@@H](CN)C1CC1, C9H15N:

25
C#CCC[C@@H](CN)C1CC1 C9H15N
N 0.33 -2.31 -0.80
H -0.82 0.46 1.80
H 1.85 -0.95 -0.44
H 0.47 1.01 -0.19
H 1.59 -1.40 1.73
H 3.30 2.46 1.90
H -0.59 1.54 -2.39
H 0.98 -0.60 -1.92
C 1.96 0.64 2.04
C -0.23 -0.33 1.33
H -3.16 1.52 -0.65
H -0.81 -1.25 1.39
C 0.86 -0.95 -0.89
H -2.17 0.74 -2.83
C -1.49 1.05 -2.05
H 0.98 -2.97 -1.22
H -1.57 2.31 -0.22
C -1.38 0.19 -0.82
H 0.84 -0.72 3.16
H -2.02 -0.68 -0.78
H -0.52 -2.39 -1.35
C 1.07 -0.52 2.11
C 2.67 1.61 1.96
C -0.03 0.04 -0.14
C -2.08 1.51 -0.74

Rotational constants (GHz): 1.699, 0.871, 0.702